# Bonds broken and formed, computed (gas phase, 298.15 K, bond dissociation enthalpies in kJ/mol, ±2 kJ/mol)

CC(=O)NC1=CC1 + S → CS + O=CNC1=CC1; broken C-C in CC(=O)NC1=CC1 378.6, S-H in S 380.5; formed C-S in CS 311.1, C-H in O=CNC1=CC1 400.6; ΔH 759.1 - 711.7 = 47.4 kJ/mol

CC(=O)NC1C=C1[SiH3] + O → CO + O=CNC1C=C1[SiH3]; broken C-C in CC(=O)NC1C=C1[SiH3] 366.8, O-H in O 496.4; formed C-O in CO 384.1, C-H in O=CNC1C=C1[SiH3] 391.7; ΔH 863.2 - 775.8 = 87.4 kJ/mol

CC(=O)NC1C=C1c1ccc(C(F)(F)F)cc1 + CCl → CNC(C)=O + FC(F)(F)c1ccc(C2=CC2Cl)cc1; broken N-C in CC(=O)NC1C=C1c1ccc(C(F)(F)F)cc1 411.8, C-Cl in CCl 349.7; formed N-C in CNC(C)=O 394.4, C-Cl in FC(F)(F)c1ccc(C2=CC2Cl)cc1 363.3; ΔH 761.5 - 757.7 = 3.8 kJ/mol